## Conformers of Nc1cccc(S(=O)(=O)NCF)c1, calculated (gas phase, atoms numbered as in the SMILES, hydrogens last, ±0.1 kcal/mol)

conformer,shape,relative energy (kcal/mol)
1,H14-N1-C2-C3 157°; C5-C6-S7-O8 157°; C6-S7-N10-C11 -78°; S7-N10-C11-F12 80°,0.00
2,H14-N1-C2-C3 28°; C5-C6-S7-O8 -20°; C6-S7-N10-C11 79°; S7-N10-C11-F12 -79°,0.08
3,H14-N1-C2-C3 158°; C5-C6-S7-O8 -25°; C6-S7-N10-C11 -77°; S7-N10-C11-F12 81°,0.12
4,H14-N1-C2-C3 -26°; C5-C6-S7-O8 29°; C6-S7-N10-C11 -97°; S7-N10-C11-F12 -84°,2.08